Bonds broken and formed (calculated, isolated molecules, 298.15 K, bond dissociation enthalpies in kJ/mol, from a machine-learned potential, ±2 kJ/mol)

CCC(=O)C=CCC=O + hydrogen fluoride, F -> O=CCF + C=CC(=O)CC: ΔH 71.4 kJ/mol
  broken: C-C in CCC(=O)C=CCC=O 391.0, F-H in hydrogen fluoride, F 570.3
  formed: C-F in O=CCF 428.0, C-H in C=CC(=O)CC 461.9

OCc1cccnn1 + hydrogen bromide, Br -> OCc1ccc(Br)nn1 + hydrogen, [H][H]: ΔH 61.9 kJ/mol
  broken: C-H in OCc1cccnn1 457.8, Br-H in hydrogen bromide, Br 364.7
  formed: C-Br in OCc1ccc(Br)nn1 325.2, H-H in hydrogen, [H][H] 435.4